# Bond lengths and angles, calculated (isolated molecules, atoms numbered as in the SMILES, hydrogens last)

## OC/C(O)=C/c1cccs1

bond: length (Å)
O1-C2: 1.426
C2-C3: 1.497
C3-O4: 1.360
C3=C5: 1.341
C5-C6: 1.450
C6:C7: 1.376
C7:C8: 1.419
C8:C9: 1.367
C9:S10: 1.709
S10:C6: 1.727

angle: value (degrees)
O1-C2-C3: 110.6
C2-C3-O4: 114.2
C2-C3-C5: 123.6
O4-C3-C5: 122.1
C3-C5-C6: 126.4
C5-C6-C7: 130.9
C5-C6-S10: 118.7
C7-C6-S10: 110.4
C6-C7-C8: 112.8
C7-C8-C9: 112.9
C8-C9-S10: 111.3
C9-S10-C6: 92.6

## OC/C(O)=C\c1cccs1

bond: length (Å)
O1-C2: 1.427
C2-C3: 1.503
C3-O4: 1.359
C3=C5: 1.341
C5-C6: 1.456
C6:C7: 1.374
C7:C8: 1.421
C8:C9: 1.365
C9:S10: 1.711
S10:C6: 1.727

angle: value (degrees)
O1-C2-C3: 110.1
C2-C3-O4: 114.0
C2-C3-C5: 126.3
O4-C3-C5: 119.7
C3-C5-C6: 124.5
C5-C6-C7: 130.2
C5-C6-S10: 119.7
C7-C6-S10: 110.1
C6-C7-C8: 113.3
C7-C8-C9: 112.5
C8-C9-S10: 111.5
C9-S10-C6: 92.6

## CC(=O)/C=C/[S@](C)=O

bond: length (Å)
C1-C2: 1.503
C2=O3: 1.213
C2-C4: 1.493
C4=C5: 1.332
C5-S6: 1.769
S6-C7: 1.800
S6=O8: 1.478

angle: value (degrees)
C1-C2-O3: 122.5
C1-C2-C4: 116.0
O3-C2-C4: 121.4
C2-C4-C5: 120.7
C4-C5-S6: 119.6
C5-S6-C7: 95.6
C5-S6-O8: 107.5
C7-S6-O8: 107.3

## C/C(=C\Br)c1ccc(C(F)(F)F)cc1

bond: length (Å)
C1-C2: 1.498
C2=C3: 1.337
C3-Br4: 1.882
C2-C5: 1.483
C5:C6: 1.398
C6:C7: 1.388
C7:C8: 1.389
C8-C9: 1.499
C9-F10: 1.342
C9-F11: 1.338
C9-F12: 1.336
C8:C13: 1.391
C13:C14: 1.387
C14:C5: 1.398

angle: value (degrees)
C1-C2-C3: 124.4
C1-C2-C5: 117.7
C3-C2-C5: 117.9
C2-C3-Br4: 124.6
C2-C5-C6: 121.1
C2-C5-C14: 120.5
C6-C5-C14: 118.5
C5-C6-C7: 121.0
C6-C7-C8: 119.7
C7-C8-C9: 120.4
C7-C8-C13: 120.2
C9-C8-C13: 119.4
C8-C9-F10: 111.7
C8-C9-F11: 111.7

## CS(=O)(=O)C(=O)CC(=O)OC(F)(F)F

bond: length (Å)
C1-S2: 1.758
S2=O3: 1.433
S2=O4: 1.434
S2-C5: 1.831
C5=O6: 1.196
C5-C7: 1.509
C7-C8: 1.509
C8=O9: 1.189
C8-O10: 1.374
O10-C11: 1.377
C11-F12: 1.318
C11-F13: 1.321
C11-F14: 1.318

angle: value (degrees)
C1-S2-O3: 109.8
C1-S2-O4: 110.0
C1-S2-C5: 103.0
O3-S2-O4: 120.2
O3-S2-C5: 105.9
O4-S2-C5: 106.4
S2-C5-O6: 121.0
S2-C5-C7: 112.7
O6-C5-C7: 126.4
C5-C7-C8: 109.0
C7-C8-O9: 126.2
C7-C8-O10: 109.0
O9-C8-O10: 124.8
C8-O10-C11: 117.7